Conformers, calculated (gas phase, atoms numbered as in the SMILES, hydrogens last, machine-learned potential, ±0.1 kcal/mol)

C=CN1CO[C@H](OC(F)(F)F)CC[C@]2(C)CCCCNC[C@H]12:

conformer	shape	ΔE (kcal/mol)
1	C1-C2-N3-C4 -5°; O5-C6-O7-C8 89°; C6-O7-C8-F9 -56°	0.00
2	C1-C2-N3-C4 162°; O5-C6-O7-C8 92°; C6-O7-C8-F9 -54°	0.46
3	C1-C2-N3-C4 156°; O5-C6-O7-C8 90°; C6-O7-C8-F9 68°	1.63
4	C1-C2-N3-C4 162°; O5-C6-O7-C8 173°; C6-O7-C8-F9 82°	3.02

C=CN1CO[C@H](OC(F)(F)F)CC[C@]2(C)CCCCNC[C@@H]12:

conformer	shape	ΔE (kcal/mol)
1	C1-C2-N3-C4 -4°; O5-C6-O7-C8 92°; C6-O7-C8-F9 -173°	0.00
2	C1-C2-N3-C4 -3°; O5-C6-O7-C8 85°; C6-O7-C8-F9 -61°	0.04
3	C1-C2-N3-C4 -10°; O5-C6-O7-C8 91°; C6-O7-C8-F9 68°	0.43
4	C1-C2-N3-C4 178°; O5-C6-O7-C8 87°; C6-O7-C8-F9 -57°	0.95
5	C1-C2-N3-C4 163°; O5-C6-O7-C8 85°; C6-O7-C8-F9 -60°	1.53

C=CN1CO[C@H](OC(F)(F)F)CC[C@@]2(C)CCCCNC[C@@H]12:

conformer	shape	ΔE (kcal/mol)
1	C1-C2-N3-C4 -166°; O5-C6-O7-C8 84°; C6-O7-C8-F9 63°	0.00
2	C1-C2-N3-C4 -172°; O5-C6-O7-C8 86°; C6-O7-C8-F9 -178°	1.14
3	C1-C2-N3-C4 8°; O5-C6-O7-C8 90°; C6-O7-C8-F9 -55°	1.29
4	C1-C2-N3-C4 7°; O5-C6-O7-C8 78°; C6-O7-C8-F9 -67°	1.42
5	C1-C2-N3-C4 -173°; O5-C6-O7-C8 166°; C6-O7-C8-F9 83°	3.22

C=CN1CO[C@]2(/C=C/Br)SCCC[C@H](NC(C)=O)[C@H]12:

conformer	shape	ΔE (kcal/mol)
1	C1-C2-N3-C4 23°; O5-C6-C7-C8 148°; C13-C14-N15-C16 164°; C14-N15-C16-C17 176°	0.00
2	C1-C2-N3-C4 25°; O5-C6-C7-C8 -17°; C13-C14-N15-C16 156°; C14-N15-C16-C17 -176°	2.47
3	C1-C2-N3-C4 -147°; O5-C6-C7-C8 -18°; C13-C14-N15-C16 154°; C14-N15-C16-C17 -178°	2.53
4	C1-C2-N3-C4 -8°; O5-C6-C7-C8 -1°; C13-C14-N15-C16 84°; C14-N15-C16-C17 -179°	3.21

C=CN1CO[C@]2(/C=C/Br)SCCC[C@H](NC(C)=O)[C@@H]12:

conformer	shape	ΔE (kcal/mol)
1	C1-C2-N3-C4 149°; O5-C6-C7-C8 -99°; C13-C14-N15-C16 153°; C14-N15-C16-C17 170°	0.00
2	C1-C2-N3-C4 35°; O5-C6-C7-C8 0°; C13-C14-N15-C16 80°; C14-N15-C16-C17 173°	0.00
3	C1-C2-N3-C4 -14°; O5-C6-C7-C8 92°; C13-C14-N15-C16 81°; C14-N15-C16-C17 -176°	0.54
4	C1-C2-N3-C4 147°; O5-C6-C7-C8 97°; C13-C14-N15-C16 86°; C14-N15-C16-C17 -179°	1.36
5	C1-C2-N3-C4 -31°; O5-C6-C7-C8 -99°; C13-C14-N15-C16 154°; C14-N15-C16-C17 169°	1.53

C=CN1CO[C@]2(/C=C\Br)SCCC[C@H](NC(C)=O)[C@H]12:

conformer	shape	ΔE (kcal/mol)
1	C1-C2-N3-C4 17°; O5-C6-C7-C8 151°; C13-C14-N15-C16 106°; C14-N15-C16-C17 174°	0.00
2	C1-C2-N3-C4 -148°; O5-C6-C7-C8 145°; C13-C14-N15-C16 124°; C14-N15-C16-C17 174°	0.52
3	C1-C2-N3-C4 17°; O5-C6-C7-C8 -45°; C13-C14-N15-C16 85°; C14-N15-C16-C17 179°	1.09
4	C1-C2-N3-C4 -166°; O5-C6-C7-C8 -45°; C13-C14-N15-C16 85°; C14-N15-C16-C17 179°	1.25
5	C1-C2-N3-C4 33°; O5-C6-C7-C8 -47°; C13-C14-N15-C16 154°; C14-N15-C16-C17 -179°	2.76